**Computed vibrations (isolated molecules, harmonic)**

**COCN(C[C@@H]1CCC[C@@H]1P(C)C)c1nscc1NC(C)=O, C15H26N3O2PS**

Vibrational wavenumbers, cm⁻¹: 15, 21, 29, 48, 53, 56, 62, 80, 84, 95, 104, 120, 139, 144, 177, 193, 202, 206, 230, 232, 250, 257, 283, 290, 303, 321, 328, 364, 372, 375, 443, 460, 508, 549, 592, 597, 602, 636, 654, 688, 693, 716, 721, 724, 754, 816, 820, 829, 832, 840, 866, 879, 885, 886, 912, 921, 961, 967, 970, 975, 995, 1005, 1026, 1038, 1051, 1058, 1103, 1114, 1126, 1137, 1150, 1166, 1188, 1205, 1217, 1232, 1238, 1258, 1269, 1290, 1300, 1307, 1315, 1325, 1329, 1333, 1341, 1347, 1360, 1382, 1405, 1416, 1420, 1431, 1466, 1470, 1476, 1480, 1480, 1484, 1486, 1490, 1497, 1501, 1504, 1514, 1518, 1521, 1534, 1603, 1614, 1752, 2995, 3001, 3015, 3021, 3024, 3024, 3035, 3043, 3044, 3050, 3054, 3060, 3062, 3083, 3092, 3106, 3108, 3110, 3114, 3132, 3134, 3135, 3147, 3153, 3281, 3492
Zero-point energy: 11.029 eV
Entropy at 298.15 K (vibrations below 60 cm^-1 counted as 60): 709.8 J/(mol K)
Rotational constants (GHz): 0.374, 0.135, 0.121

**COCN(C[C@@H]1CCC[C@H]1P(C)C)c1nscc1NC(C)=O, C15H26N3O2PS**

Vibrational wavenumbers, cm⁻¹: 18, 20, 35, 45, 50, 62, 64, 76, 79, 95, 118, 142, 151, 158, 175, 190, 211, 221, 230, 242, 248, 257, 268, 295, 314, 325, 346, 354, 369, 378, 424, 478, 506, 536, 552, 589, 596, 602, 640, 685, 688, 718, 726, 750, 791, 820, 825, 829, 835, 871, 872, 883, 887, 894, 918, 936, 942, 959, 967, 973, 990, 1006, 1021, 1027, 1058, 1065, 1096, 1108, 1109, 1122, 1158, 1167, 1188, 1204, 1218, 1229, 1258, 1262, 1266, 1282, 1298, 1313, 1321, 1325, 1333, 1335, 1347, 1354, 1361, 1372, 1402, 1405, 1420, 1431, 1465, 1473, 1477, 1480, 1480, 1481, 1489, 1494, 1497, 1497, 1501, 1513, 1515, 1520, 1533, 1603, 1613, 1754, 2994, 2998, 3003, 3015, 3022, 3026, 3028, 3033, 3040, 3047, 3055, 3063, 3073, 3090, 3094, 3100, 3104, 3112, 3113, 3115, 3123, 3134, 3147, 3154, 3280, 3500
Zero-point energy: 11.030 eV
Entropy at 298.15 K (vibrations below 60 cm^-1 counted as 60): 705.5 J/(mol K)
Rotational constants (GHz): 0.346, 0.155, 0.125

**COCN(CC=O)c1nnc(O[C@@H]2CC[C@H]3CCCC[C@H]3CC2)[nH]1, C17H28N4O3**

Vibrational wavenumbers, cm⁻¹: 15, 22, 35, 46, 55, 72, 86, 96, 112, 132, 139, 149, 166, 189, 193, 209, 228, 266, 302, 304, 323, 330, 342, 362, 378, 396, 411, 437, 449, 470, 496, 522, 539, 546, 579, 596, 626, 664, 694, 718, 728, 750, 783, 799, 810, 822, 834, 860, 872, 888, 924, 933, 944, 948, 954, 977, 991, 1001, 1016, 1025, 1043, 1050, 1062, 1074, 1082, 1089, 1097, 1106, 1114, 1138, 1140, 1164, 1169, 1183, 1185, 1205, 1217, 1219, 1223, 1250, 1253, 1277, 1279, 1292, 1298, 1329, 1331, 1336, 1345, 1351, 1361, 1367, 1369, 1381, 1385, 1388, 1390, 1396, 1398, 1404, 1408, 1415, 1417, 1425, 1444, 1466, 1474, 1481, 1487, 1490, 1495, 1496, 1497, 1501, 1509, 1509, 1521, 1522, 1531, 1618, 1644, 1789, 2938, 2981, 3008, 3014, 3016, 3017, 3028, 3029, 3032, 3036, 3037, 3038, 3049, 3053, 3058, 3062, 3069, 3071, 3072, 3074, 3081, 3089, 3099, 3107, 3107, 3109, 3153, 3640
Zero-point energy: 12.367 eV
Entropy at 298.15 K (vibrations below 60 cm^-1 counted as 60): 666.0 J/(mol K)
Rotational constants (GHz): 0.556, 0.095, 0.087